Conformers of ClCC[C@H](Br)CCl (calculated, isolated molecules, atoms numbered as in the SMILES, hydrogens last, ±0.1 kcal/mol)

| conformer | shape | relative energy (kcal/mol) |
| --- | --- | --- |
| 1 | Cl1-C2-C3-C4 -62°; C2-C3-C4-Br5 -63°; C3-C4-C6-Cl7 -67° | 0.00 |
| 2 | Cl1-C2-C3-C4 -179°; C2-C3-C4-Br5 -66°; C3-C4-C6-Cl7 -67° | 0.98 |
| 3 | Cl1-C2-C3-C4 -63°; C2-C3-C4-Br5 -64°; C3-C4-C6-Cl7 57° | 1.01 |
| 4 | Cl1-C2-C3-C4 58°; C2-C3-C4-Br5 176°; C3-C4-C6-Cl7 52° | 1.33 |
| 5 | Cl1-C2-C3-C4 -176°; C2-C3-C4-Br5 70°; C3-C4-C6-Cl7 -59° | 1.46 |